## Proton affinities (computed, isolated molecules, 298.15 K, from a machine-learned potential, ±0.5 kcal/mol)

### C=Cc1ccc(C=C)nc1

| ion formed | atom | proton affinity (kcal/mol) |
| --- | --- | --- |
| C=Cc1ccc(C=C)[nH+]c1 | N | 227.0 |

### C=Cc1ccc(C=O)cn1

| ion formed | atom | proton affinity (kcal/mol) |
| --- | --- | --- |
| C=Cc1ccc(C=O)c[nH+]1 | N | 218.8 |
| C=Cc1ccc(C=[OH+])cn1 | O | 200.5 |

### C=Cc1ccc(C=O)nc1

| ion formed | atom | proton affinity (kcal/mol) |
| --- | --- | --- |
| C=Cc1ccc(C=O)[nH+]c1 | N | 220.1 |
| C=Cc1ccc(C=[OH+])nc1 | O | 204.8 |

### C=Cc1ccc(CC)cn1

| ion formed | atom | proton affinity (kcal/mol) |
| --- | --- | --- |
| C=Cc1ccc(CC)c[nH+]1 | N | 228.9 |

### C=Cc1ccc(CN)cn1

| ion formed | atom | proton affinity (kcal/mol) |
| --- | --- | --- |
| C=Cc1ccc(C[NH3+])cn1 | N | 217.3 |

### C=Cc1ccc(CO)cn1

| ion formed | atom | proton affinity (kcal/mol) |
| --- | --- | --- |
| C=Cc1ccc(CO)c[nH+]1 | N | 229.0 |
| C=Cc1ccc(C[OH2+])cn1 | O | 188.8 |